Calculated bond dissociation enthalpy by substituent (isolated molecules, 298.15 K, from a machine-learned potential, ±0.6 kcal/mol)

| substituent | molecule | product | bond dissociation enthalpy (kcal/mol) |
| --- | --- | --- | --- |
| ethyl | CCc1ccc2ccc(S(C)(=O)=O)nc2c1 | CCc1ccc2[c]cc(S(C)(=O)=O)nc2c1 + [H] | 112.7 |
| H | CS(=O)(=O)c1ccc2ccccc2n1 | CS(=O)(=O)c1c[c]c2ccccc2n1 + [H] | 112.8 |
| mercapto | CS(=O)(=O)c1ccc2ccc(S)cc2n1 | CS(=O)(=O)c1c[c]c2ccc(S)cc2n1 + [H] | 112.9 |
| carboxy | CS(=O)(=O)c1ccc2ccc(C(=O)O)cc2n1 | CS(=O)(=O)c1c[c]c2ccc(C(=O)O)cc2n1 + [H] | 113.0 |
| trifluoromethyl | CS(=O)(=O)c1ccc2ccc(C(F)(F)F)cc2n1 | CS(=O)(=O)c1c[c]c2ccc(C(F)(F)F)cc2n1 + [H] | 113.1 |